Tautomers, computed (isolated molecules, 298.15 K, ±0.8 kcal/mol):

{"tautomer_a": "COOC(=O)Cc1ccc(C)cc1", "tautomer_b": "COOC(O)=Cc1ccc(C)cc1", "delta_h_a_to_b_kcal_per_mol": 18.5, "delta_g_a_to_b_kcal_per_mol": 18.3}
{"tautomer_a": "C#Cc1cc(C(C)C)nc(Cc2ccccc2)n1", "tautomer_b": "C#CC1=NC(=Cc2ccccc2)NC(C(C)C)=C1", "delta_h_a_to_b_kcal_per_mol": 19.0, "delta_g_a_to_b_kcal_per_mol": 18.7}
{"tautomer_a": "C#Cc1cc(C(C)C)nc(Cc2ccccc2)n1", "tautomer_b": "C#CC1=CC(=C(C)C)NC(Cc2ccccc2)=N1", "delta_h_a_to_b_kcal_per_mol": 15.5, "delta_g_a_to_b_kcal_per_mol": 14.6}
{"tautomer_a": "C#Cc1cc(C(C)C)nc(Cc2ccccc2)n1", "tautomer_b": "C#CC1=CC(C(C)C)=NC(=Cc2ccccc2)N1", "delta_h_a_to_b_kcal_per_mol": 18.8, "delta_g_a_to_b_kcal_per_mol": 18.4}
{"tautomer_a": "C#Cc1cc(C(C)C)nc(Cc2ccccc2)n1", "tautomer_b": "C#CC1=CC(=C(C)C)N=C(Cc2ccccc2)N1", "delta_h_a_to_b_kcal_per_mol": 15.5, "delta_g_a_to_b_kcal_per_mol": 14.6}